Effects of one substituent, calculated (gas phase, 298.15 K, ±0.02 eV)

**Bond dissociation enthalpy**

| substituent | molecule | product | bond dissociation enthalpy (eV) |
| --- | --- | --- | --- |
| ethynyl | C#CCCC(C)Cc1ccccc1 | C#CCCC([CH2])Cc1ccccc1 + [H] | 4.412 |
| bromo | CC(CCBr)Cc1ccccc1 | [CH2]C(CCBr)Cc1ccccc1 + [H] | 4.418 |
| phenyl | CC(CCc1ccccc1)Cc1ccccc1 | [CH2]C(CCc1ccccc1)Cc1ccccc1 + [H] | 4.413 |
| hydroxymethyl | CC(CCCO)Cc1ccccc1 | [CH2]C(CCCO)Cc1ccccc1 + [H] | 4.414 |
| vinyl | C=CCCC(C)Cc1ccccc1 | [CH2]C(CCC=C)Cc1ccccc1 + [H] | 4.422 |
| hydroxy | CC(CCO)Cc1ccccc1 | [CH2]C(CCO)Cc1ccccc1 + [H] | 4.410 |
| cyano | CC(CCC#N)Cc1ccccc1 | [CH2]C(CCC#N)Cc1ccccc1 + [H] | 4.405 |
| H | CCC(C)Cc1ccccc1 | [CH2]C(CC)Cc1ccccc1 + [H] | 4.408 |

**Deprotonation enthalpy**

| substituent | molecule | product | deprotonation enthalpy (eV) |
| --- | --- | --- | --- |
| methoxy | COc1cc(C=O)n[nH]1 | COc1cc(C=O)n[n-]1 | 14.615 |
| hydroxy | O=Cc1cc(O)[nH]n1 | O=Cc1cc(O)[n-]n1 | 14.479 |
| 4-aminophenyl | Nc1ccc(-c2cc(C=O)n[nH]2)cc1 | Nc1ccc(-c2cc(C=O)n[n-]2)cc1 | 14.577 |
| bromo | O=Cc1cc(Br)[nH]n1 | O=Cc1cc(Br)[n-]n1 | 14.266 |
| 2-furyl | O=Cc1cc(-c2ccco2)[nH]n1 | O=Cc1cc(-c2ccco2)[n-]n1 | 14.478 |
| oxiranyl | O=Cc1cc(C2CO2)[nH]n1 | O=Cc1cc(C2CO2)[n-]n1 | 14.544 |
| cyclopropyl | O=Cc1cc(C2CC2)[nH]n1 | O=Cc1cc(C2CC2)[n-]n1 | 14.702 |
| silyl | O=Cc1cc([SiH3])[nH]n1 | O=Cc1cc([SiH3])[n-]n1 | 14.502 |

**Loss of water**

| substituent | molecule | product | reaction enthalpy (eV) |
| --- | --- | --- | --- |
| bromo | OCC([SiH3])CBr | C=C([SiH3])CBr + O | 0.363 |
| H | CC([SiH3])CO | C=C(C)[SiH3] + O | 0.265 |
| hydroxy | OCC([SiH3])CO | C=C([SiH3])CO + O | 0.381 |
| methoxy | COCC([SiH3])CO | C=C([SiH3])COC + O | 0.393 |
| propynyl | CC#CCC([SiH3])CO | C=C([SiH3])CC#CC + O | 0.320 |
| 2-oxopropyl | CC(=O)CCC([SiH3])CO | C=C([SiH3])CCC(C)=O + O | 0.394 |
| aminomethyl | NCCC([SiH3])CO | C=C([SiH3])CCN + O | 0.316 |
| 4-(trifluoromethyl)phenyl | OCC([SiH3])Cc1ccc(C(F)(F)F)cc1 | C=C([SiH3])Cc1ccc(C(F)(F)F)cc1 + O | 0.323 |